**Computed geometry and vibrations (gas phase, Å, at the energy minimum)**

C#C[C@@H]1[C@@H](C(F)(F)F)CCN1[Si](C)(C)C, C10H16F3NSi:

31
C#C[C@@H]1[C@@H](C(F)(F)F)CCN1[Si](C)(C)C
F 3.32 -2.09 -0.73
H -3.02 -0.61 -0.52
C 1.59 -0.16 1.93
H -1.82 -3.87 0.11
H 1.77 -2.24 1.28
H -1.77 3.41 -0.92
H -1.50 1.23 -3.13
H -0.56 -0.33 2.19
C -1.12 -3.08 0.04
C -2.90 0.45 -0.28
Si -1.18 1.03 -0.70
H -1.29 3.06 0.73
C 3.14 -1.12 0.18
H -0.92 -0.38 -2.72
H 2.28 0.66 1.77
H -0.06 3.23 -0.53
C -0.81 0.68 -2.49
H -0.01 1.34 2.01
F 3.27 0.05 -0.47
C -0.32 -2.18 -0.05
H 1.74 -0.55 2.94
C 0.16 0.32 1.68
H 0.21 0.99 -2.75
H -3.12 0.58 0.78
H 1.00 -1.01 -1.17
C 1.80 -1.24 0.86
F 4.14 -1.20 1.05
H -3.65 1.01 -0.84
N 0.05 0.23 0.23
C -1.06 2.85 -0.32
C 0.63 -1.05 -0.15

Harmonic vibrations (cm^-1): 20, 27, 56, 72, 94, 129, 136, 156, 162, 177, 179, 188, 202, 206, 240, 249, 298, 314, 334, 390, 418, 486, 524, 566, 597, 622, 645, 651, 658, 675, 693, 700, 702, 763, 775, 806, 862, 865, 867, 871, 928, 950, 967, 1000, 1050, 1069, 1142, 1168, 1169, 1205, 1226, 1259, 1287, 1289, 1294, 1298, 1308, 1312, 1338, 1356, 1380, 1427, 1456, 1460, 1463, 1468, 1471, 1479, 1498, 1521, 2160, 2969, 3023, 3028, 3028, 3074, 3078, 3099, 3102, 3107, 3108, 3110, 3115, 3116, 3119, 3136, 3459
Zero-point energy: 153.6 kcal/mol
Entropy at 298.15 K (vibrations below 60 cm^-1 counted as 60): 564.5 J/(mol K)
Rotational constants (GHz): 0.840, 0.352, 0.323

C#C[C@@H]1[C@H](C(F)(F)F)CCN1[Si](C)(C)C, C10H16F3NSi:

31
C#C[C@@H]1[C@H](C(F)(F)F)CCN1[Si](C)(C)C
H -0.82 -3.39 -0.13
H 0.18 -1.66 -1.82
C -1.34 2.70 0.23
H 2.40 0.48 -1.13
C 0.60 0.43 -2.33
C 1.99 2.46 -1.64
H 1.17 0.03 -3.17
H -0.16 -1.34 3.58
H -2.15 3.39 0.32
C 0.68 0.95 0.01
H 0.06 0.29 2.96
C 1.50 1.08 -1.28
H -0.10 1.17 -2.72
H -2.60 0.12 1.47
H 1.31 1.04 0.88
H -2.89 -1.53 2.04
C 0.24 -0.76 2.74
H -2.92 -1.18 0.32
C -0.34 -3.10 0.81
H -1.22 -0.59 -1.73
F 2.62 3.04 -0.61
H -0.78 -3.70 1.60
H 1.32 -0.93 2.71
Si -0.59 -1.28 1.16
C -2.42 -0.94 1.25
C -0.41 1.94 0.12
N 0.19 -0.41 -0.13
F 2.88 2.39 -2.65
H 0.72 -3.35 0.74
F 1.02 3.29 -2.04
C -0.14 -0.66 -1.54

Harmonic vibrations (cm^-1): 13, 38, 55, 60, 84, 108, 119, 144, 162, 164, 172, 180, 197, 205, 210, 260, 294, 306, 330, 374, 407, 475, 531, 554, 586, 638, 654, 656, 674, 691, 693, 701, 713, 762, 774, 819, 842, 861, 866, 877, 894, 918, 984, 997, 1074, 1098, 1138, 1151, 1172, 1200, 1228, 1253, 1287, 1288, 1294, 1300, 1312, 1315, 1334, 1371, 1381, 1429, 1456, 1460, 1462, 1468, 1470, 1479, 1506, 1537, 2162, 3003, 3025, 3028, 3028, 3067, 3080, 3084, 3090, 3103, 3108, 3110, 3114, 3116, 3117, 3138, 3460
Zero-point energy: 153.4 kcal/mol
Entropy at 298.15 K (vibrations below 60 cm^-1 counted as 60): 572.8 J/(mol K)
Rotational constants (GHz): 1.006, 0.315, 0.297

C#C[C@@H]1[C@@H](C(F)F)[C@@H](CC)CC[C@H]2CCCN[C@]21Oc1cc[nH]n1, C18H25F2N3O:

49
C#C[C@@H]1[C@@H](C(F)F)[C@@H](CC)CC[C@H]2CCCN[C@]21Oc1cc[nH]n1
C -1.14 -0.94 1.47
C 0.67 -1.54 -0.91
H -4.59 1.75 -0.34
C 0.75 1.02 -2.30
C -0.75 -2.15 -1.06
C 1.33 -1.40 -2.29
H 0.19 1.81 -2.81
C -1.56 -0.74 2.92
H -0.85 -1.16 3.62
N 2.94 3.09 1.14
C 4.21 2.65 0.97
H -4.92 0.06 0.02
H 4.92 0.71 0.20
H 2.64 3.97 1.51
H -0.79 -2.61 -2.04
F -2.77 -1.32 3.15
H 2.39 -1.19 -2.17
H -3.12 1.01 1.48
C 0.67 -0.28 -3.09
C -2.89 0.68 0.46
C -4.17 0.75 -0.37
H -0.87 -2.97 -0.35
H 1.17 -0.15 -4.05
C 0.18 -0.16 1.25
N 2.01 2.18 0.78
F -1.69 0.58 3.23
H 0.01 0.89 1.50
C 2.73 1.14 0.36
C 4.12 1.38 0.46
H -3.99 0.50 -1.41
H 1.27 -2.23 -0.32
H -2.15 1.37 0.06
H 5.06 3.26 1.22
H -3.08 -1.39 0.86
O 2.23 -0.01 -0.09
H -0.37 -0.52 -3.29
H 0.25 1.72 -0.46
C 1.94 -1.15 3.00
H 2.64 -1.55 3.70
H -1.81 -0.35 -1.58
N 0.17 0.86 -0.97
C -1.96 -1.21 -0.94
C -2.30 -0.73 0.48
H -2.83 -1.75 -1.33
H -0.88 -2.00 1.43
H 1.24 -2.35 -2.82
C 0.77 -0.18 -0.19
H 1.80 1.35 -2.25
C 1.17 -0.69 2.20

Harmonic vibrations (cm^-1): 32, 34, 54, 68, 71, 85, 102, 125, 140, 152, 171, 183, 199, 225, 234, 244, 252, 279, 280, 308, 315, 336, 363, 369, 394, 407, 428, 440, 460, 479, 508, 536, 549, 560, 598, 644, 644, 650, 683, 699, 708, 728, 738, 759, 779, 791, 811, 832, 851, 862, 868, 889, 903, 919, 938, 947, 953, 969, 995, 1013, 1016, 1027, 1038, 1055, 1062, 1071, 1094, 1101, 1111, 1121, 1133, 1149, 1164, 1165, 1178, 1192, 1199, 1221, 1223, 1233, 1250, 1275, 1284, 1306, 1311, 1314, 1344, 1345, 1348, 1360, 1365, 1372, 1376, 1381, 1388, 1398, 1404, 1408, 1414, 1416, 1419, 1428, 1430, 1488, 1494, 1499, 1500, 1502, 1509, 1515, 1516, 1519, 1521, 1545, 1587, 2167, 2980, 3025, 3032, 3033, 3041, 3044, 3046, 3053, 3056, 3062, 3069, 3079, 3081, 3086, 3099, 3101, 3112, 3123, 3126, 3127, 3267, 3289, 3460, 3524, 3707
Zero-point energy: 262.2 kcal/mol
Entropy at 298.15 K (vibrations below 60 cm^-1 counted as 60): 641.9 J/(mol K)
Rotational constants (GHz): 0.333, 0.213, 0.170

C#C[C@@H]1[C@@H](C(N)=O)[C@@H]2[C@H](CNC[C@H](N)O)C[C@@H]2N1C#C, C14H20N4O2:

40
C#C[C@@H]1[C@@H](C(N)=O)[C@@H]2[C@H](CNC[C@H](N)O)C[C@@H]2N1C#C
H 2.53 1.68 1.04
N -1.46 1.18 0.20
N 2.81 -0.85 0.40
C -0.53 -2.42 0.28
N -1.78 -1.90 0.16
H 2.50 -2.53 -3.75
H -2.02 1.43 1.00
H 0.00 2.69 0.57
H -3.94 3.00 -2.32
H -1.46 1.57 -1.85
O -0.29 -3.60 0.47
H 2.75 -0.91 2.52
C -0.08 1.60 0.43
C -3.48 1.38 -1.17
H 0.28 -1.19 2.34
C 0.55 -1.36 0.19
C 2.04 1.11 1.83
H 0.28 -0.65 -0.60
C 5.34 -1.13 0.26
C 2.26 -0.42 1.69
H 2.08 -2.86 0.42
H 6.40 -1.23 0.18
H -2.56 -2.51 0.36
H -2.04 2.93 -0.88
N -4.17 2.01 -2.27
H -0.06 1.17 2.51
O -4.15 1.67 0.04
C 4.14 -1.01 0.33
H -1.89 -0.90 0.16
H -3.93 1.59 -3.15
C 2.17 -2.15 -1.54
H 2.32 1.51 2.80
C 2.34 -2.35 -2.72
C 1.94 -1.92 -0.12
C 0.74 -0.64 1.53
C 0.51 0.90 1.62
H -5.09 1.60 -0.15
H 0.50 1.37 -0.47
C -2.05 1.83 -0.97
H -3.49 0.30 -1.36

Harmonic vibrations (cm^-1): 17, 31, 37, 52, 73, 74, 93, 107, 116, 130, 168, 192, 207, 222, 240, 261, 268, 297, 340, 358, 362, 392, 431, 443, 452, 456, 473, 508, 515, 528, 558, 574, 580, 596, 644, 649, 664, 667, 683, 760, 774, 817, 821, 864, 875, 890, 905, 940, 950, 974, 992, 1011, 1028, 1043, 1081, 1092, 1099, 1123, 1126, 1137, 1158, 1162, 1167, 1186, 1188, 1222, 1243, 1248, 1252, 1264, 1269, 1281, 1287, 1299, 1312, 1326, 1338, 1347, 1357, 1370, 1385, 1413, 1423, 1431, 1464, 1476, 1490, 1499, 1527, 1644, 1654, 1766, 2182, 2188, 2958, 2965, 3020, 3021, 3044, 3053, 3061, 3070, 3071, 3098, 3107, 3134, 3441, 3464, 3474, 3500, 3508, 3609, 3681, 3826
Zero-point energy: 209.7 kcal/mol
Entropy at 298.15 K (vibrations below 60 cm^-1 counted as 60): 620.6 J/(mol K)
Rotational constants (GHz): 0.535, 0.197, 0.179

C#C[C@@H]1[C@@H](C(N)=O)[C@H]2[C@H](CNC[C@@H](N)O)C[C@H]2N1C#C, C14H20N4O2:

40
C#C[C@@H]1[C@@H](C(N)=O)[C@H]2[C@H](CNC[C@@H](N)O)C[C@H]2N1C#C
C 4.70 -1.90 0.71
H 1.17 1.77 2.08
H 5.71 -2.21 0.62
C 0.86 0.76 1.80
C 1.24 -1.14 -1.47
H -0.60 -0.34 3.10
H 1.54 -2.03 1.10
C 3.55 -1.54 0.85
C -2.80 1.55 -2.62
C 0.49 0.46 0.33
H -0.53 -1.41 0.88
C -0.74 -0.34 0.83
N 2.03 -2.19 -1.77
N -2.33 1.24 -0.21
C 2.11 -0.65 3.32
H -4.10 0.59 -1.21
C 1.65 -0.33 -0.25
H -1.22 2.56 -1.90
H -2.01 -0.70 -0.84
N -1.90 2.68 -2.65
C -0.55 0.30 2.23
C 2.25 -1.06 4.45
H 2.42 -1.40 5.44
C -2.06 -0.16 0.10
H -3.92 2.34 -1.00
H -1.20 1.17 2.38
H 1.83 -2.70 -2.61
O -2.24 0.34 -3.10
H -3.63 1.75 -3.31
H -2.59 1.73 0.63
H 2.89 -2.37 -1.28
O 0.27 -0.84 -2.13
C 2.16 -1.13 0.96
N 1.95 -0.18 2.07
H 0.20 1.33 -0.26
H -2.86 -0.61 0.70
H -1.41 2.71 -3.53
H -1.39 0.18 -2.67
H 2.44 0.36 -0.56
C -3.38 1.42 -1.22

Harmonic vibrations (cm^-1): 25, 45, 50, 55, 66, 81, 104, 110, 115, 136, 164, 186, 214, 235, 256, 285, 290, 338, 362, 363, 382, 404, 414, 423, 442, 464, 472, 483, 517, 560, 581, 588, 610, 621, 648, 671, 679, 683, 700, 732, 742, 787, 817, 825, 832, 860, 896, 918, 940, 952, 958, 982, 1000, 1026, 1068, 1074, 1085, 1105, 1113, 1132, 1148, 1170, 1174, 1193, 1195, 1219, 1224, 1238, 1252, 1260, 1281, 1287, 1303, 1315, 1322, 1334, 1337, 1353, 1383, 1391, 1403, 1409, 1419, 1424, 1436, 1478, 1486, 1497, 1521, 1639, 1641, 1746, 2175, 2186, 2957, 2990, 3008, 3044, 3046, 3058, 3069, 3093, 3095, 3118, 3120, 3148, 3457, 3472, 3500, 3547, 3574, 3596, 3715, 3740
Zero-point energy: 209.9 kcal/mol
Entropy at 298.15 K (vibrations below 60 cm^-1 counted as 60): 615.0 J/(mol K)
Rotational constants (GHz): 0.594, 0.223, 0.178

C#C[C@@H]1[C@@H](S(N)(=O)=O)[C@H](SC)[C@@](C)(NO)[C@](C)(C(F)(F)F)[C@@H]1C, C13H21F3N2O3S2:

44
C#C[C@@H]1[C@@H](S(N)(=O)=O)[C@H](SC)[C@@](C)(NO)[C@](C)(C(F)(F)F)[C@@H]1C
C -0.45 -2.81 -0.33
H -1.05 -3.45 0.32
H -2.05 -0.15 -2.33
H -1.13 -1.49 3.03
C 0.10 -1.01 1.30
C -0.63 3.63 -1.58
H 1.02 0.52 2.45
F -2.64 -1.86 1.29
N 1.19 -0.87 -1.44
H 2.78 -0.70 -0.02
C -1.90 1.47 2.94
F -2.88 -1.84 -0.83
H -0.17 3.43 -2.55
C 0.68 1.37 0.52
H 0.12 3.98 -0.88
H -2.75 1.88 3.43
H -1.08 -1.55 -2.79
H -0.55 0.07 -3.23
C -0.03 1.10 -0.81
C -0.21 -0.39 -1.17
H 1.12 -1.82 -1.76
H 0.50 2.41 0.80
N 3.18 -0.01 0.61
H 1.11 -1.30 1.00
C 0.23 0.48 1.69
C -0.22 -1.83 2.55
H 0.61 1.48 -1.61
C -0.96 1.02 2.35
O 1.72 -0.22 -2.60
H -0.73 -3.05 -1.35
S -1.50 2.18 -0.96
C -2.24 -1.23 0.18
H 2.32 0.44 -2.23
H 0.60 -1.71 3.26
C -1.04 -0.52 -2.45
O 2.79 1.83 -0.95
H -1.38 4.41 -1.71
H 0.59 -3.07 -0.17
H -0.32 -2.89 2.33
C -0.71 -1.32 0.01
F -2.70 0.01 0.24
H 3.23 -0.29 1.58
O 2.93 2.25 1.50
S 2.50 1.45 0.40

Harmonic vibrations (cm^-1): 56, 60, 69, 96, 111, 114, 116, 123, 159, 169, 176, 186, 202, 214, 218, 231, 245, 265, 267, 274, 295, 298, 312, 322, 330, 332, 347, 354, 369, 370, 393, 418, 434, 457, 488, 494, 512, 514, 557, 569, 582, 593, 610, 626, 648, 656, 668, 694, 733, 738, 741, 799, 810, 844, 856, 898, 902, 912, 947, 969, 976, 979, 992, 1016, 1046, 1055, 1082, 1098, 1106, 1116, 1130, 1149, 1164, 1172, 1173, 1200, 1209, 1229, 1252, 1266, 1278, 1306, 1324, 1339, 1349, 1357, 1366, 1380, 1390, 1406, 1420, 1424, 1427, 1436, 1476, 1486, 1494, 1504, 1508, 1517, 1518, 1531, 1555, 1593, 2177, 3009, 3037, 3048, 3059, 3065, 3068, 3101, 3107, 3123, 3123, 3137, 3141, 3143, 3149, 3162, 3177, 3446, 3462, 3510, 3625, 3672
Zero-point energy: 218.8 kcal/mol
Entropy at 298.15 K (vibrations below 60 cm^-1 counted as 60): 662.0 J/(mol K)
Rotational constants (GHz): 0.323, 0.214, 0.208